Calculated geometry (gas phase, Å, at the energy minimum)

32
C12H9ClF5N2O2P
C -1.3917 0.9825 2.6525
C 0.3283 -1.0055 1.9421
H 0.9969 -1.7839 1.6086
C -0.7495 0.7900 5.0071
C -3.0842 -0.9516 -1.1574
Cl 0.8454 2.0470 -0.6628
C 0.9344 0.3981 -1.3483
F -1.2136 1.5768 -2.9838
H 5.1924 0.5086 -2.2852
C 4.5794 -0.0238 -1.5687
O 3.2302 0.3855 -1.8429
H -2.0959 0.8939 -0.7728
H 4.6757 -1.0982 -1.6970
C 0.2554 -0.6480 3.2781
P -0.3452 -0.8220 -0.7549
O 2.5531 -0.9352 -0.1575
H -4.0476 -0.4805 -1.3350
C -1.9114 -0.0002 -1.3709
N -1.3163 0.6467 1.3693
C -0.4651 -0.3246 1.0182
F -3.0678 -1.4178 0.1157
H -2.0882 1.7683 2.9132
F -2.9806 -2.0258 -1.9761
C -0.6221 0.3704 3.6433
H 0.8402 0.5090 -2.4258
C 2.3175 -0.1405 -1.0323
F -1.2563 -0.4788 -3.6098
C -1.8644 0.4202 -2.8284
F -3.0975 0.6017 -3.3189
N -0.8565 1.1374 6.1065
H 4.8486 0.2454 -0.5514
H 0.8566 -1.1449 4.0253

Structure: COC(=O)[C@H](Cl)[P@@](c1ccc(C#N)cn1)[C@H](C(F)F)C(F)(F)F

32
C12H9ClF5N2O2P
C 3.3534 -0.5241 0.7832
O -3.7412 -0.3430 0.0509
H 1.2340 -0.6116 -2.0329
H -0.1131 -0.6500 2.3550
C 3.1898 -1.2623 1.9538
F -0.2171 -0.0570 -3.2806
N 2.3511 0.1238 0.1915
C 1.9250 -1.3190 2.5408
C 4.3077 -1.9423 2.5365
N 5.2108 -2.4907 3.0101
H 1.5907 1.8382 -1.3573
P -0.1981 1.0547 -0.0179
H -5.7188 -0.4911 0.4143
H 4.3233 -0.4590 0.3086
F 0.3208 2.8407 -3.5377
F 1.8556 0.6023 -3.4708
C -4.8118 -0.4514 1.0048
O -2.2945 -0.3402 1.7693
F -1.4495 2.3073 -2.4355
C 0.8834 -0.6396 1.9367
C 0.6168 1.4408 -1.6459
C -1.4580 -0.2411 -0.4880
H -4.6909 -1.3558 1.5941
C 1.1383 0.0621 0.7544
C -0.1390 2.5750 -2.3196
H -4.8121 0.4136 1.6617
F -0.0327 3.6944 -1.5968
C 0.8979 0.2682 -2.5731
C -2.5263 -0.3099 0.5868
Cl -0.8649 -1.9145 -0.7153
H 1.7722 -1.8799 3.4513
H -1.9028 0.0613 -1.4326

Structure: COC(=O)[C@H](Cl)[P@@](c1ccc(C#N)cn1)[C@@H](C(F)F)C(F)(F)F

34
C9H14ClN5O4S
N 2.3250 -1.2691 -2.1572
H -2.6682 0.1094 5.4996
C -3.7855 0.3335 1.3125
H 3.7809 0.7664 -1.0411
H 2.1536 0.6039 -3.1671
H 2.5857 -1.2744 -0.1421
N -1.9433 1.0357 -2.0824
O -2.3858 -1.4498 2.1672
H -2.9072 1.1466 -1.8174
Cl -4.2630 -0.7316 -0.0253
C 0.7117 0.1622 0.8390
H 1.3469 0.0900 2.6024
O -3.2001 0.1232 3.5568
N 0.0766 0.1238 -1.4514
H -1.3744 -0.4036 4.3791
C -3.0381 -0.4647 2.3679
C 0.9656 -0.1436 -0.5229
H 4.6370 0.6661 -3.6982
H 2.7879 -0.7712 -4.0909
H 1.4028 -1.5728 -2.4555
S -2.8153 1.7675 0.7858
C 4.2247 0.1701 -2.8211
C -2.4339 -0.4678 4.6135
N 2.1737 -0.7077 -0.8673
H -1.7877 0.5216 -2.9319
N -0.3954 0.7170 1.2180
H 4.8366 -0.7118 -2.6079
C -1.3215 0.9995 0.2720
C 2.8070 -0.2724 -3.1206
O 1.6780 -0.1613 1.7334
O 4.3069 1.1138 -1.7667
H -2.7125 -1.5099 4.7433
H -4.6897 0.7521 1.7464
C -1.0790 0.7094 -1.0700

Structure: COC(=O)[C@H](Cl)Sc1nc(O)c(NNCCO)nc1N

28
C10H10ClN3O4
C 3.0380 0.1279 0.4484
C 0.8378 1.8542 -3.5122
C 0.2378 1.4001 -2.2572
H -1.5811 -3.7701 2.5576
C -1.3840 0.0634 1.3899
H 3.3511 1.1126 0.1066
C 1.6036 0.1627 0.8754
N 0.2611 2.2929 -4.5787
H 3.6431 -0.2000 1.2870
H 0.0799 -3.3268 2.9994
C -0.8028 0.5588 0.0919
O 1.2456 -0.1244 1.9993
H -1.4407 2.0451 -3.7408
C 0.5815 0.5850 -0.1531
O -1.2535 -1.7449 2.8802
H 3.1548 -0.5465 -0.3986
Cl -3.1677 0.2161 1.4502
C -1.0595 -1.4099 1.6116
O -1.0973 2.3646 -4.6035
H -2.6709 1.0026 -0.8743
O -0.6971 -2.1559 0.7408
N 1.0909 1.0008 -1.3086
C -0.9717 -3.1198 3.1787
H -1.0099 0.6310 2.2344
H -1.2162 -3.2435 4.2265
H 1.9162 1.8236 -3.5620
C -1.5952 0.9909 -0.9637
N -1.0937 1.4093 -2.1251

Structure: COC(=O)[C@H](Cl)c1cnc(/C=N\O)nc1C(C)=O